## Reaction energies, calculated (isolated molecules, 298.15 K, from a machine-learned potential, ±0.03 eV)

reaction	type	heat of reaction (eV)
NC(=O)c1cccc(NC[N+](=O)[O-])c1 + ClCl → NC(=O)c1cccc(NC(Cl)[N+](=O)[O-])c1 + Cl	chlorination of a saturated carbon	-1.068
NC(=O)c1cccc(NC[N+](=O)[O-])c1 + ClCl → NC(=O)c1cc(NC[N+](=O)[O-])ccc1Cl + Cl	chlorination of the aromatic ring	-1.143
CCN(C=O)CCF + C → CCN(C=O)CC + CF	exchange of groups with methane	0.263
CCN(C=O)CCF + ClCl → CC(Cl)N(C=O)CCF + Cl	chlorination of a saturated carbon	-1.372
C=CCS(=O)(=O)NCC#N + O → CC(O)CS(=O)(=O)NCC#N	addition of water to the C=C bond	-0.486
C=CCS(=O)(=O)NCC#N + Br → CC(Br)CS(=O)(=O)NCC#N	addition of hydrogen bromide to the C=C bond	-0.677
CC(=O)OC(C)C(F)(F)F + ClCl → CC(=O)OC(CCl)C(F)(F)F + Cl	chlorination of a saturated carbon	-1.076
CC(=O)OC(C)C(F)(F)F + ClCl → CC(OC(=O)CCl)C(F)(F)F + Cl	chlorination of a saturated carbon	-0.971
N#CCCc1cccc(F)c1 + O → NC(=O)CCc1cccc(F)c1	addition of water to the C≡N bond	-0.788
N#CCCc1cccc(F)c1 + ClCl → N#CC(Cl)Cc1cccc(F)c1 + Cl	chlorination of a saturated carbon	-1.045
CC(C)(C)c1cnc(CN)nc1 + ClCl → CC(C)(C)c1cnc(CN)nc1Cl + Cl	chlorination of the aromatic ring	-1.236
CC(C)(C)c1cnc(CN)nc1 + ClCl → CC(C)(C)c1cnc(C(N)Cl)nc1 + Cl	chlorination of a saturated carbon	-1.488
C=CCNC(=O)OCS + O → C=CCNC(=O)O + OCS	hydrolysis of the C(=O)-O bond	0.133
C=CCNC(=O)OCS + Cl → O=C(NCCCCl)OCS	addition of hydrogen chloride to the C=C bond	-0.631
CC#CCC(CN)C1CC1 + C → CC#CCCCN + CC1CC1	exchange of groups with methane	0.221
CC#CCC(CN)C1CC1 + [H][H] → CC=CCC(CN)C1CC1	hydrogenation of the C#C bond to C=C	-1.632